## Reaction thermochemistry, calculated (gas phase, 298.15 K, machine-learned potential, ±0.03 eV)

reaction,reaction enthalpy (eV),Gibbs energy of reaction (eV)
C#Cc1ccc2ccc(C(C)(C)C)nc2c1 + chlorine (ClCl) → C#Cc1cc2nc(C(C)(C)C)ccc2cc1Cl + hydrogen chloride (Cl),-1.210,-1.184
C#Cc1ccc2ccc(C(C)(C)C)nc2c1 + nitric acid (O[N+](=O)[O-]) → C#Cc1cc2nc(C(C)(C)C)ccc2cc1[N+](=O)[O-] + water (O),-1.089,-1.024
C#Cc1ccc2ccc(C(C)(C)C)nc2c1 + chlorine (ClCl) → C#Cc1cc(Cl)c2ccc(C(C)(C)C)nc2c1 + hydrogen chloride (Cl),-1.253,-1.225
C#Cc1ccc2ccc(C(C)(C)C)nc2c1 + methane (C) → C#Cc1ccc2ccc(C(C)C)nc2c1 + ethane (CC),0.177,0.107
C#Cc1ccc2ccc(C(C)(C)C)nc2c1 + nitric acid (O[N+](=O)[O-]) → C#Cc1ccc2c([N+](=O)[O-])cc(C(C)(C)C)nc2c1 + water (O),-1.112,-1.053
C#Cc1ccc2ccc(C(C)(C)C)nc2c1 + hydrogen ([H][H]) → C=Cc1ccc2ccc(C(C)(C)C)nc2c1,-1.797,-1.415
C#Cc1ccc2ccc(C(C)(C)C)nc2c1 + chlorine (ClCl) → C#Cc1ccc2ccc(C(C)(C)CCl)nc2c1 + hydrogen chloride (Cl),-1.269,-1.228
CC(C)(C)C1C=CC1 + hydrogen ([H][H]) → tert-butylcyclobutane (CC(C)(C)C1CCC1),-1.400,-1.019
CC(C)(C)C1C=CC1 + methane (C) → isobutane (CC(C)C) + CC1C=CC1,0.215,0.133
CC(C)(C)C1C=CC1 + water (O) → CC(C)(C)C1CC(O)C1,-0.667,-0.180
CC(C)(C)C1C=CC1 + hydrogen chloride (Cl) → CC(C)(C)C1CCC1Cl,-0.919,-0.447
CC(C)(C)C1C=CC1 + hydrogen bromide (Br) → CC(C)(C)C1CC(Br)C1,-0.977,-0.511
CC(C)(C)C1C=CC1 + methane (C) → ethane (CC) + CC(C)C1C=CC1,0.197,0.140
CC(C)(C)C1C=CC1 + water (O) → CC(C)(C)C1CCC1O,-0.681,-0.191
CC(C)(C)C1C=CC1 + bromine (BrBr) → CC(C)(C)C1CC(Br)C1Br,-1.560,-1.066